Geometry and vibrations (computed, isolated molecules, Å, at the energy minimum)

CP(C)[C@@H]1C[C@H](NS(=O)(=O)c2cnsn2)CN1, C8H15N4O2PS2

32
CP(C)[C@@H]1C[C@H](NS(=O)(=O)c2cnsn2)CN1 C8H15N4O2PS2
C -3.0028 -2.2654 1.2533
P -2.0584 -0.6996 1.4393
C -2.4050 0.0423 -0.2027
C -0.3452 -1.3509 1.1627
C 0.7074 -0.2193 1.0511
C 1.5346 -0.5692 -0.2020
N 1.0576 0.0977 -1.4138
S 1.6728 1.4905 -1.9278
O 1.0398 1.7932 -3.1633
O 3.0904 1.4276 -1.7864
C 1.1816 2.7364 -0.7649
C 2.0748 3.5919 -0.0729
N 1.4568 4.4371 0.7358
S -0.1348 4.1404 0.6080
N -0.0932 2.9334 -0.4767
C 1.2797 -2.0615 -0.3493
N -0.1546 -2.1195 -0.0758
H -2.8065 -2.7507 0.2962
H -4.0681 -2.0470 1.3174
H -2.7541 -2.9472 2.0666
H -3.4624 0.3033 -0.2424
H -1.8354 0.9623 -0.3365
H -2.1798 -0.6559 -1.0092
H -0.1108 -1.9591 2.0468
H 1.3433 -0.2034 1.9341
H 0.2513 0.7651 0.9583
H 2.5894 -0.3292 -0.1010
H 0.0793 -0.0304 -1.6378
H 3.1484 3.5874 -0.1681
H 1.8812 -2.6049 0.3914
H 1.5136 -2.4276 -1.3463
H -0.4910 -3.0677 0.0158

Frequencies (harmonic, cm-1): 20, 28, 45, 56, 77, 122, 145, 156, 162, 196, 218, 224, 237, 267, 278, 311, 324, 336, 377, 399, 456, 469, 526, 540, 549, 576, 622, 674, 692, 704, 715, 729, 758, 815, 830, 850, 851, 869, 885, 915, 916, 922, 949, 968, 970, 979, 1021, 1041, 1076, 1111, 1129, 1172, 1189, 1208, 1244, 1269, 1290, 1294, 1303, 1311, 1322, 1325, 1333, 1364, 1373, 1410, 1432, 1465, 1467, 1473, 1480, 1486, 1495, 1496, 1514, 2963, 2974, 3025, 3027, 3074, 3113, 3117, 3119, 3120, 3123, 3123, 3132, 3248, 3552, 3564
Zero-point energy: 155.9 kcal/mol
Entropy at 298.15 K (vibrations below 60 cm^-1 counted as 60): 564.8 J/(mol K)
Rotational constants (GHz): 0.513, 0.264, 0.207

C[C@@H]1C[C@@H](N(C)C)N[C@@H](S(C)(=O)=O)[C@@H]1CN, C10H23N3O2S

39
C[C@@H]1C[C@@H](N(C)C)N[C@@H](S(C)(=O)=O)[C@@H]1CN C10H23N3O2S
C 0.9670 1.3379 -2.0853
C 0.1989 1.5001 -0.7749
C 1.0826 1.2077 0.4394
C 1.3921 -0.2795 0.5528
N 2.2134 -0.6866 1.6818
C 3.6131 -0.3628 1.4882
C 1.7438 -0.2020 2.9692
N 0.1276 -1.0020 0.6535
C -0.7453 -0.8118 -0.4920
S -2.1617 -1.8841 -0.1966
C -3.0008 -1.1624 1.1782
O -1.6354 -3.1519 0.2256
O -3.0336 -1.8356 -1.3393
C -1.0965 0.6684 -0.6725
C -2.0789 0.9563 -1.8163
N -1.7654 0.2210 -3.0411
H 1.2378 0.3029 -2.2868
H 0.3805 1.6770 -2.9343
H 1.8858 1.9245 -2.0390
H -0.1142 2.5470 -0.7107
H 2.0123 1.7759 0.3660
H 0.5660 1.5229 1.3482
H 1.9521 -0.5915 -0.3394
H 4.1952 -0.8140 2.2904
H 3.8138 0.7186 1.4961
H 3.9612 -0.7722 0.5411
H 1.9402 0.8684 3.1221
H 0.6752 -0.3803 3.0562
H 2.2539 -0.7527 3.7583
H 0.3326 -1.9897 0.7601
H -0.3490 -1.2175 -1.4347
H -2.2798 -1.0108 1.9765
H -3.7547 -1.8904 1.4688
H -3.4681 -0.2309 0.8726
H -1.5745 0.9908 0.2586
H -2.0163 2.0256 -2.0283
H -3.0985 0.7609 -1.4717
H -2.1528 0.7059 -3.8384
H -2.2194 -0.6831 -3.0023

Frequencies (harmonic, cm-1): 52, 61, 71, 112, 138, 154, 172, 193, 196, 207, 227, 244, 248, 263, 265, 276, 280, 295, 326, 336, 373, 388, 411, 422, 461, 504, 530, 544, 582, 614, 668, 722, 782, 848, 875, 883, 897, 905, 938, 968, 971, 976, 1001, 1012, 1026, 1051, 1073, 1099, 1115, 1124, 1135, 1145, 1160, 1170, 1175, 1194, 1202, 1242, 1259, 1273, 1302, 1312, 1327, 1333, 1344, 1353, 1363, 1374, 1383, 1387, 1410, 1420, 1429, 1431, 1439, 1457, 1465, 1469, 1478, 1487, 1492, 1500, 1502, 1508, 1508, 1513, 1526, 1668, 2953, 2961, 2971, 2979, 3006, 3011, 3026, 3039, 3042, 3062, 3063, 3073, 3081, 3088, 3114, 3121, 3139, 3144, 3169, 3179, 3506, 3508, 3590
Zero-point energy: 217.1 kcal/mol
Entropy at 298.15 K (vibrations below 60 cm^-1 counted as 60): 554.1 J/(mol K)
Rotational constants (GHz): 0.669, 0.373, 0.278

C[C@@H]1C[C@@H](N(C)C)N[C@H](S(C)(=O)=O)[C@@H]1CN, C10H23N3O2S

39
C[C@@H]1C[C@@H](N(C)C)N[C@H](S(C)(=O)=O)[C@@H]1CN C10H23N3O2S
C -2.0617 1.8442 -1.5385
C -1.2690 0.6794 -0.9635
C -1.6000 0.4841 0.5172
C -0.8227 -0.6756 1.1245
N -1.1910 -1.9669 0.5288
C -0.4148 -3.0530 1.1106
C -2.6091 -2.2499 0.6841
N 0.5998 -0.3842 0.9372
C 0.9326 -0.3403 -0.4829
S 2.7110 -0.4944 -0.6484
C 3.4759 0.7047 0.4038
O 3.0249 -1.7752 -0.0696
O 3.0614 -0.2132 -2.0099
C 0.2514 0.8247 -1.2077
C 0.8218 2.2145 -0.9281
N 0.6357 2.6616 0.4501
H -1.8624 2.7606 -0.9834
H -3.1306 1.6395 -1.4736
H -1.8168 2.0138 -2.5880
H -1.5684 -0.2335 -1.4871
H -2.6720 0.3345 0.6368
H -1.3372 1.3859 1.0668
H -0.9916 -0.7081 2.2131
H 0.6393 -2.9677 0.8513
H -0.5097 -3.0928 2.2077
H -0.7693 -3.9980 0.7052
H -2.8093 -3.2531 0.3140
H -2.9362 -2.2014 1.7348
H -3.2104 -1.5566 0.1025
H 1.1505 -1.1151 1.3728
H 0.6317 -1.2655 -0.9970
H 3.3167 1.7074 0.0250
H 3.0853 0.5916 1.4105
H 4.5325 0.4465 0.3770
H 0.4273 0.6551 -2.2734
H 0.3074 2.9194 -1.5825
H 1.8661 2.2146 -1.2609
H 1.1559 3.5106 0.6233
H 0.9548 1.9521 1.0976

Frequencies (harmonic, cm-1): 56, 66, 77, 94, 121, 139, 155, 174, 189, 215, 225, 238, 268, 274, 292, 323, 334, 340, 356, 364, 382, 388, 424, 475, 477, 484, 525, 552, 575, 681, 724, 734, 766, 831, 842, 871, 886, 916, 934, 956, 971, 979, 988, 1013, 1028, 1044, 1071, 1090, 1105, 1121, 1126, 1130, 1155, 1171, 1187, 1201, 1215, 1235, 1250, 1281, 1292, 1302, 1317, 1333, 1339, 1352, 1362, 1363, 1379, 1389, 1404, 1409, 1421, 1442, 1445, 1455, 1464, 1475, 1493, 1496, 1502, 1506, 1512, 1514, 1520, 1532, 1552, 1649, 2934, 2935, 2942, 2974, 2996, 3022, 3029, 3046, 3068, 3070, 3075, 3085, 3093, 3103, 3113, 3122, 3127, 3140, 3169, 3198, 3495, 3512, 3592
Zero-point energy: 217.5 kcal/mol
Entropy at 298.15 K (vibrations below 60 cm^-1 counted as 60): 549.9 J/(mol K)
Rotational constants (GHz): 0.609, 0.438, 0.309

C[C@@H]1C[C@@H](N(C)C)N[C@H](S(C)(=O)=O)[C@H]1CN, C10H23N3O2S

39
C[C@@H]1C[C@@H](N(C)C)N[C@H](S(C)(=O)=O)[C@H]1CN C10H23N3O2S
C -1.3980 2.1933 -1.6206
C -0.9131 1.1108 -0.6639
C -0.4677 1.7562 0.6470
C 0.0418 0.7300 1.6469
N -1.0118 -0.2018 2.0685
C -2.1560 0.4905 2.6384
C -0.4974 -1.1620 3.0333
N 1.1525 0.0400 1.0088
C 0.7201 -0.6920 -0.1718
S 2.0815 -1.7622 -0.6321
C 3.3177 -0.6870 -1.2874
O 1.6363 -2.6485 -1.6722
O 2.5946 -2.3215 0.5899
C 0.2445 0.2836 -1.2559
C -0.1314 -0.4016 -2.5715
N -1.1317 -1.4473 -2.3675
H -0.5676 2.8241 -1.9466
H -2.1243 2.8352 -1.1214
H -1.8815 1.7812 -2.5037
H -1.7343 0.4199 -0.4596
H 0.3575 2.4442 0.4475
H -1.2777 2.3490 1.0687
H 0.4573 1.2453 2.5284
H -2.6806 1.0637 1.8788
H -2.8509 -0.2463 3.0358
H -1.8730 1.1696 3.4585
H 0.2658 -1.7960 2.5860
H -0.0697 -0.6726 3.9230
H -1.3090 -1.8097 3.3575
H 1.5994 -0.6021 1.6505
H -0.0801 -1.4167 0.0357
H 3.4898 0.1091 -0.5678
H 2.9898 -0.2974 -2.2465
H 4.2077 -1.3002 -1.4056
H 1.0687 0.9792 -1.4555
H -0.5496 0.3528 -3.2352
H 0.7716 -0.7801 -3.0583
H -1.6307 -1.6206 -3.2285
H -0.6605 -2.3122 -2.1316

Frequencies (harmonic, cm-1): 52, 56, 65, 81, 103, 118, 169, 177, 203, 214, 228, 230, 238, 269, 275, 293, 338, 342, 353, 364, 374, 387, 444, 460, 475, 482, 525, 530, 570, 622, 707, 736, 802, 834, 861, 867, 890, 927, 936, 962, 970, 976, 986, 1004, 1025, 1053, 1070, 1088, 1115, 1117, 1122, 1138, 1154, 1168, 1180, 1196, 1204, 1230, 1250, 1274, 1293, 1305, 1314, 1330, 1346, 1349, 1356, 1362, 1368, 1392, 1394, 1407, 1412, 1427, 1442, 1458, 1468, 1474, 1488, 1496, 1499, 1504, 1504, 1512, 1515, 1527, 1528, 1671, 2932, 2934, 2941, 2990, 3007, 3024, 3027, 3042, 3060, 3061, 3086, 3090, 3096, 3099, 3104, 3124, 3128, 3137, 3169, 3176, 3505, 3538, 3590
Zero-point energy: 217.1 kcal/mol
Entropy at 298.15 K (vibrations below 60 cm^-1 counted as 60): 557.5 J/(mol K)
Rotational constants (GHz): 0.610, 0.418, 0.314